## Computed electron affinities of radicals (isolated molecules, 298.15 K, machine-learned potential, ±0.02 eV)

radical,anion,electron affinity (eV)
[CH2]C(=O)NC=C(C)C,[CH2-]C(=O)NC=C(C)C,1.759
CC(=O)[N]C=C(C)C,CC(=O)[N-]C=C(C)C,2.213